**Calculated geometry (isolated molecules, Å, at the energy minimum)**

CC(=O)N[C@@H]1C(=O)NC(=O)[C@@H]1C(=O)O, C7H8N2O5:

Rotational constants (GHz): 0.847, 0.832, 0.541

22
CC(=O)N[C@@H]1C(=O)NC(=O)[C@@H]1C(=O)O C7H8N2O5
C -1.40 -2.63 -0.11
C -0.85 -1.26 -0.37
O 0.06 -1.04 -1.15
N -1.40 -0.24 0.34
C -0.74 1.04 0.30
C -0.76 1.60 -1.13
O -1.73 1.80 -1.80
N 0.55 1.88 -1.50
C 1.48 1.39 -0.62
O 2.67 1.28 -0.84
C 0.76 1.06 0.67
C 1.30 -0.14 1.44
O 0.63 -0.72 2.25
O 2.57 -0.46 1.21
H -2.38 -2.60 0.36
H -1.46 -3.17 -1.05
H -0.71 -3.16 0.54
H -1.93 -0.46 1.16
H -1.31 1.72 0.93
H 0.79 2.11 -2.45
H 0.95 1.92 1.33
H 2.92 0.09 0.48

CC(=O)N[C@@H]1C(=O)NC(=O)[C@H]1C(=O)O, C7H8N2O5:

Rotational constants (GHz): 1.016, 0.563, 0.453

22
CC(=O)N[C@@H]1C(=O)NC(=O)[C@H]1C(=O)O C7H8N2O5
C 1.19 2.90 -1.30
C 0.66 1.76 -0.47
O 0.90 1.63 0.72
N -0.14 0.87 -1.11
C -0.77 -0.17 -0.35
C -1.54 0.37 0.86
O -2.28 1.32 0.89
N -1.28 -0.49 1.93
C -0.33 -1.43 1.66
O 0.05 -2.30 2.42
C 0.17 -1.22 0.25
C 0.29 -2.49 -0.57
O 0.03 -2.53 -1.74
O 0.75 -3.56 0.10
H 2.14 3.22 -0.89
H 1.31 2.62 -2.34
H 0.48 3.72 -1.24
H -0.36 0.98 -2.08
H -1.49 -0.67 -1.00
H -1.70 -0.37 2.83
H 1.17 -0.80 0.35
H 0.76 -3.36 1.05